Vibrations of FC(F)(F)[C@@H]1CC[C@H]1c1ccco1, C9H9F3O (calculated, gas phase, harmonic)

Frequencies (harmonic, cm-1): 41, 49, 58, 120, 148, 184, 254, 296, 351, 404, 454, 506, 571, 588, 609, 678, 695, 744, 747, 804, 823, 875, 879, 899, 927, 948, 962, 995, 1025, 1032, 1090, 1105, 1118, 1161, 1185, 1206, 1226, 1233, 1254, 1260, 1271, 1278, 1285, 1307, 1357, 1423, 1435, 1491, 1511, 1554, 1649, 3081, 3085, 3094, 3111, 3140, 3154, 3258, 3269, 3293
Zero-point energy: 105.1 kcal/mol
Entropy at 298.15 K (vibrations below 60 cm^-1 counted as 60): 442.3 J/(mol K)
Rotational constants (GHz): 1.453, 0.516, 0.454